## Bonds broken and formed (computed, isolated molecules, 298.15 K, bond dissociation enthalpies in kJ/mol, ±2 kJ/mol)

CSC(C)(C)CC1CC1 + ClCl (chlorine) → CSC(C)(C)Cl + ClCC1CC1 (chloromethylcyclopropane)
Broken: C-C in CSC(C)(C)CC1CC1 331.7, Cl-Cl in ClCl (chlorine) 242.0
Formed: C-Cl in CSC(C)(C)Cl 329.8, C-Cl in ClCC1CC1 (chloromethylcyclopropane) 344.1
ΔH = 573.7 - 673.9 = -100.2 kJ/mol

CSCC(C)(C)Br + S (hydrogen sulfide) → CC(C)(Br)CS + CS (methanethiol)
Broken: C-S in CSCC(C)(C)Br 295.1, S-H in S (hydrogen sulfide) 380.5
Formed: C-S in CC(C)(Br)CS 304.0, S-H in CS (methanethiol) 360.3
ΔH = 675.6 - 664.3 = 11.3 kJ/mol